## Calculated vibrations of CC[C@H]1CNC[C@H]2[C@](OC)(OC(C)=O)CCC[C@]12C(=O)O, C15H25NO5 (isolated molecules, harmonic)

Frequencies (harmonic, cm-1): 47, 54, 65, 75, 88, 104, 112, 130, 135, 162, 171, 180, 199, 227, 248, 253, 269, 277, 293, 318, 333, 345, 354, 374, 385, 421, 441, 470, 480, 527, 552, 574, 599, 608, 629, 680, 691, 743, 763, 786, 814, 843, 851, 872, 910, 913, 927, 944, 963, 974, 987, 1023, 1035, 1047, 1054, 1055, 1064, 1071, 1088, 1097, 1110, 1121, 1139, 1149, 1175, 1182, 1183, 1192, 1221, 1230, 1238, 1255, 1271, 1292, 1297, 1299, 1326, 1333, 1339, 1349, 1366, 1377, 1379, 1381, 1393, 1401, 1409, 1420, 1428, 1434, 1472, 1477, 1479, 1480, 1488, 1490, 1498, 1505, 1506, 1510, 1512, 1517, 1522, 1529, 1534, 1785, 1794, 2981, 2999, 3016, 3022, 3036, 3037, 3044, 3057, 3065, 3066, 3067, 3071, 3074, 3092, 3104, 3106, 3108, 3110, 3113, 3124, 3140, 3155, 3155, 3180, 3539
Zero-point energy: 1052.4 kJ/mol
Entropy at 298.15 K (vibrations below 60 cm^-1 counted as 60): 615.2 J/(mol K)
Rotational constants (GHz): 0.531, 0.261, 0.230